Vibrations (computed, isolated molecules, harmonic)

CN(C(=O)CC(=O)NC(=O)O)c1nnc(C(N)=O)o1, C8H9N5O6:

Vibrational wavenumbers, cm⁻¹: 10, 29, 39, 60, 65, 91, 110, 122, 128, 141, 145, 201, 209, 232, 245, 294, 344, 360, 389, 409, 451, 460, 508, 541, 546, 583, 595, 628, 635, 646, 681, 723, 739, 778, 780, 824, 835, 913, 939, 979, 983, 1005, 1018, 1050, 1100, 1137, 1163, 1173, 1204, 1226, 1235, 1260, 1317, 1368, 1385, 1435, 1452, 1458, 1492, 1514, 1524, 1527, 1601, 1635, 1638, 1735, 1774, 1796, 1875, 3067, 3081, 3143, 3144, 3197, 3411, 3610, 3634, 3750
Zero-point energy: 125.1 kcal/mol
Entropy at 298.15 K (vibrations below 60 cm^-1 counted as 60): 581.8 J/(mol K)
Rotational constants (GHz): 0.472, 0.270, 0.190

C[C@@](N)(S)C#N, C3H6N2S:

Vibrational wavenumbers, cm⁻¹: 152, 183, 230, 263, 303, 323, 367, 404, 494, 574, 636, 818, 871, 928, 994, 1046, 1185, 1208, 1314, 1417, 1492, 1495, 1651, 2274, 2700, 3047, 3131, 3160, 3490, 3586
Zero-point energy: 56.8 kcal/mol
Entropy at 298.15 K (vibrations below 60 cm^-1 counted as 60): 345.9 J/(mol K)
Rotational constants (GHz): 3.513, 2.448, 2.042

COC[C@@H]1CC[C@@H](P(C)C)[C@@](C(N)=O)(P(C)C)[C@H]1F, C13H26FNO2P2:

Vibrational wavenumbers, cm⁻¹: 34, 43, 56, 75, 85, 96, 103, 124, 141, 145, 172, 184, 200, 212, 221, 228, 236, 242, 244, 248, 269, 275, 278, 280, 299, 314, 322, 339, 368, 393, 404, 410, 447, 508, 532, 578, 596, 621, 653, 686, 694, 717, 722, 756, 784, 828, 839, 856, 866, 880, 892, 914, 920, 926, 962, 966, 978, 996, 1004, 1035, 1040, 1082, 1098, 1131, 1137, 1153, 1164, 1180, 1183, 1198, 1229, 1243, 1260, 1276, 1307, 1314, 1318, 1323, 1329, 1332, 1347, 1359, 1369, 1385, 1395, 1405, 1435, 1464, 1466, 1468, 1470, 1478, 1478, 1482, 1486, 1489, 1495, 1500, 1502, 1512, 1529, 1621, 1732, 2956, 2994, 3007, 3009, 3016, 3020, 3027, 3032, 3033, 3035, 3045, 3049, 3051, 3097, 3105, 3107, 3109, 3114, 3117, 3127, 3141, 3147, 3147, 3155, 3594, 3732
Zero-point energy: 240.6 kcal/mol
Entropy at 298.15 K (vibrations below 60 cm^-1 counted as 60): 659.7 J/(mol K)
Rotational constants (GHz): 0.439, 0.233, 0.194